Relaxed molecules: calculated positions (Å); atoms in the order of the SMILES, hydrogens last

**c1ccc(O[C@@H]2N[C@@H]2c2ccncc2)cc1**

atom x y z
C1 0.153 3.029 -1.906
C2 -0.241 2.033 -2.798
C3 0.065 0.705 -2.548
C4 0.772 0.364 -1.397
O5 1.021 -0.974 -1.234
C6 1.778 -1.333 -0.131
N7 1.487 -2.656 0.335
C8 1.131 -1.513 1.200
C9 -0.310 -1.231 1.397
C10 -0.712 -0.348 2.394
C11 -2.063 -0.059 2.535
N12 -3.018 -0.585 1.763
C13 -2.619 -1.436 0.815
C14 -1.295 -1.791 0.591
C15 1.169 1.346 -0.496
C16 0.854 2.678 -0.763
H17 -0.087 4.063 -2.102
H18 -0.793 2.292 -3.690
H19 -0.233 -0.081 -3.227
H20 2.806 -0.991 -0.170
H21 2.323 -3.120 0.663
H22 1.761 -1.317 2.061
H23 0.011 0.114 3.052
H24 -2.396 0.625 3.304
H25 -3.402 -1.858 0.198
H26 -1.029 -2.488 -0.189
H27 1.706 1.090 0.405
H28 1.162 3.441 -0.060

Angles: C2–C1–C16 119°, C1–C2–C3 120°, C2–C3–C4 120°, C3–C4–O5 115°, C3–C4–C15 120°, O5–C4–C15 124°, C4–O5–C6 117°, O5–C6–N7 113°, O5–C6–C8 120°, N7–C6–C8 61°, C6–N7–C8 62°, C6–C8–N7 58°, C6–C8–C9 121°, N7–C8–C9 117°, C8–C9–C10 120°, C8–C9–C14 122°, C10–C9–C14 118°, C9–C10–C11 119°, C10–C11–N12 124°, C11–N12–C13 117°, N12–C13–C14 124°, C9–C14–C13 119°, C4–C15–C16 119°, C1–C16–C15 121°

**COc1ccc(/C=C/[C@@H]2C[C@@H]2Cl)cc1**

atom x y z
C1 4.748 -2.187 0.895
O2 4.240 -1.027 0.269
C3 2.891 -0.862 0.287
C4 2.412 0.299 -0.330
C5 1.059 0.561 -0.366
C6 0.131 -0.321 0.211
C7 -1.315 -0.091 0.194
C8 -1.959 0.918 -0.405
C9 -3.423 1.058 -0.374
C10 -4.155 1.608 -1.584
C11 -4.081 2.413 -0.334
Cl12 -3.101 3.867 -0.304
C13 0.629 -1.467 0.823
C14 1.994 -1.749 0.869
H15 5.826 -2.142 0.784
H16 4.371 -3.092 0.416
H17 4.493 -2.206 1.956
H18 3.126 0.980 -0.771
H19 0.717 1.470 -0.842
H20 -1.905 -0.832 0.725
H21 -1.411 1.679 -0.948
H22 -3.941 0.295 0.193
H23 -3.536 1.935 -2.406
H24 -5.106 1.178 -1.858
H25 -4.967 2.527 0.270
H26 -0.063 -2.164 1.278
H27 2.333 -2.651 1.354

Angles: C1–O2–C3 117°, O2–C3–C4 116°, O2–C3–C14 125°, C4–C3–C14 120°, C3–C4–C5 120°, C4–C5–C6 121°, C5–C6–C7 123°, C5–C6–C13 117°, C7–C6–C13 119°, C6–C7–C8 127°, C7–C8–C9 123°, C8–C9–C10 120°, C8–C9–C11 121°, C10–C9–C11 59°, C9–C10–C11 60°, C9–C11–C10 61°, C9–C11–Cl12 120°, C10–C11–Cl12 119°, C6–C13–C14 122°, C3–C14–C13 119°

C7=C8 E: C6 and C9 on opposite sides

**O=C(F)/C=C/[C@@H](O)c1ccc(Cl)cc1**

atom x y z
O1 3.958 -1.911 2.381
C2 3.177 -1.058 2.125
F3 2.753 -0.216 3.096
C4 2.568 -0.775 0.822
C5 1.693 0.215 0.635
C6 1.046 0.517 -0.680
O7 1.573 -0.370 -1.649
C8 -0.459 0.403 -0.563
C9 -1.269 1.530 -0.643
C10 -2.652 1.422 -0.537
C11 -3.216 0.169 -0.355
Cl12 -4.935 0.018 -0.235
C13 -2.425 -0.973 -0.271
C14 -1.047 -0.849 -0.372
H15 2.878 -1.419 0.015
H16 1.401 0.849 1.461
H17 1.289 1.554 -0.939
H18 1.082 -0.242 -2.464
H19 -0.822 2.505 -0.794
H20 -3.286 2.294 -0.601
H21 -2.887 -1.937 -0.125
H22 -0.419 -1.727 -0.308

Angles: O1–C2–F3 120°, O1–C2–C4 127°, F3–C2–C4 113°, C2–C4–C5 123°, C4–C5–C6 124°, C5–C6–O7 108°, C5–C6–C8 110°, O7–C6–C8 112°, C6–C8–C9 121°, C6–C8–C14 120°, C9–C8–C14 119°, C8–C9–C10 121°, C9–C10–C11 119°, C10–C11–Cl12 119°, C10–C11–C13 121°, Cl12–C11–C13 119°, C11–C13–C14 119°, C8–C14–C13 121°

C6 [C@@H]: H17, O7, C8 clockwise seen from C5
C4=C5 E: C2 and C6 on opposite sides

**C=C[C@@H]1N[C@H]1C=C**

atom x y z
C1 -2.335 -1.412 0.617
C2 -1.737 -0.238 0.819
C3 -0.848 0.449 -0.142
N4 -0.385 -0.198 -1.365
C5 0.576 0.017 -0.266
C6 1.650 0.990 -0.519
C7 2.865 0.903 0.021
H8 -2.951 -1.859 1.383
H9 -2.241 -1.956 -0.313
H10 -1.891 0.280 1.759
H11 -1.038 1.508 -0.267
H12 -0.669 -1.171 -1.368
H13 0.848 -0.850 0.325
H14 1.399 1.808 -1.183
H15 3.130 0.083 0.677
H16 3.624 1.644 -0.179

Angles: C1–C2–C3 125°, C2–C3–N4 122°, C2–C3–C5 120°, N4–C3–C5 60°, C3–N4–C5 61°, C3–C5–N4 59°, C3–C5–C6 121°, N4–C5–C6 116°, C5–C6–C7 124°

**FC(F)(F)[C@@H](Cl)CCCCl**

atom x y z
F1 0.745 -2.696 -0.402
C2 -0.267 -2.314 0.387
F3 0.082 -2.578 1.646
F4 -1.318 -3.071 0.086
C5 -0.548 -0.838 0.164
Cl6 -1.960 -0.372 1.143
C7 0.666 0.016 0.490
C8 0.439 1.511 0.300
C9 -0.135 1.899 -1.047
Cl10 0.871 1.298 -2.401
H11 -0.838 -0.735 -0.880
H12 0.965 -0.175 1.519
H13 1.475 -0.316 -0.161
H14 -0.253 1.880 1.059
H15 1.390 2.023 0.448
H16 -1.131 1.491 -1.198
H17 -0.183 2.978 -1.155

Angles: F1–C2–F3 108°, F1–C2–F4 108°, F1–C2–C5 109°, F3–C2–F4 108°, F3–C2–C5 112°, F4–C2–C5 112°, C2–C5–Cl6 109°, C2–C5–C7 112°, Cl6–C5–C7 112°, C5–C7–C8 114°, C7–C8–C9 115°, C8–C9–Cl10 112°

C5 [C@@H]: H11, Cl6, C7 clockwise seen from C2

**Nc1ccc(C[C@@](N)(O)CC(=O)O)cc1**

atom x y z
N1 2.007 -3.883 1.335
C2 1.673 -2.603 0.894
C3 1.934 -2.211 -0.420
C4 1.546 -0.954 -0.867
C5 0.885 -0.055 -0.029
C6 0.427 1.281 -0.545
C7 -1.002 1.248 -1.107
N8 -1.307 2.542 -1.685
O9 -1.107 0.279 -2.139
C10 -2.049 0.949 -0.030
C11 -2.038 1.890 1.164
O12 -2.149 1.501 2.297
O13 -1.912 3.191 0.883
C14 0.632 -0.455 1.285
C15 1.017 -1.706 1.740
H16 2.122 -3.961 2.332
H17 2.772 -4.310 0.841
H18 2.446 -2.890 -1.091
H19 1.772 -0.664 -1.886
H20 0.475 2.033 0.244
H21 1.083 1.607 -1.354
H22 -0.560 2.830 -2.304
H23 -2.144 2.455 -2.251
H24 -0.762 -0.555 -1.802
H25 -3.034 1.001 -0.498
H26 -1.917 -0.060 0.351
H27 -1.736 3.277 -0.082
H28 0.122 0.217 1.964
H29 0.805 -1.995 2.762

Angles: N1–C2–C3 121°, N1–C2–C15 121°, C3–C2–C15 119°, C2–C3–C4 120°, C3–C4–C5 121°, C4–C5–C6 121°, C4–C5–C14 118°, C6–C5–C14 121°, C5–C6–C7 113°, C6–C7–N8 109°, C6–C7–O9 110°, C6–C7–C10 113°, N8–C7–O9 108°, N8–C7–C10 108°, O9–C7–C10 109°, C7–C10–C11 115°, C10–C11–O12 123°, C10–C11–O13 116°, O12–C11–O13 121°, C5–C14–C15 121°, C2–C15–C14 121°